Computed geometry (isolated molecules, Å, at the energy minimum):

CCO[C@@H]1C[C@@H]2CN[C@@H](NO)[C@@H]2[C@H]1B(O)O, C9H19BN2O4:

Rotational constants (GHz): 0.852, 0.324, 0.251

35
C9H19BN2O4
H 1.451 3.383 -0.751
C -0.141 -1.058 0.577
H 0.233 3.829 -3.768
C -0.383 -2.325 2.564
O 0.859 3.552 -3.096
H -2.052 0.344 -2.632
H 1.088 0.407 1.519
O -0.919 -1.305 1.734
N 0.558 2.153 -2.943
O -3.065 -1.301 -0.150
O -2.674 -0.199 -2.147
H -0.963 -3.342 4.359
H 1.976 -1.098 1.207
C 0.234 1.930 -1.530
C 1.597 0.134 -0.568
N 1.184 2.428 -0.555
C 0.233 0.422 -1.277
C 1.223 -0.416 0.814
H 2.181 -0.601 -1.121
H 2.906 1.631 0.356
H -1.066 0.810 0.376
C 2.304 1.490 -0.541
H -2.312 -2.932 3.294
B -2.240 -0.523 -0.895
H -1.530 -1.671 4.254
H -2.662 -1.465 0.712
H -0.737 2.396 -1.363
C -1.358 -2.583 3.686
H 1.448 1.703 -3.144
H -0.013 -2.006 0.032
H -0.222 -3.230 1.969
H 2.968 1.596 -1.408
H 0.161 -0.114 -2.226
C -0.856 -0.032 -0.298
H 0.585 -2.006 2.960

CCO[C@@H]1C[C@@H]2CN[C@H](NO)[C@@H]2[C@@H]1B(O)O, C9H19BN2O4:

Rotational constants (GHz): 0.797, 0.417, 0.347

35
C9H19BN2O4
C 0.284 3.204 0.468
C 0.319 -2.313 -1.865
H 0.153 -3.377 0.590
O 0.153 2.263 -0.589
H 0.043 -2.041 -2.883
O -2.323 -0.061 -0.572
C 1.629 3.904 0.454
H 0.100 2.718 1.429
H -1.932 -0.839 -1.004
H -1.119 -1.630 3.026
C 0.617 -1.278 0.330
C 1.113 -1.217 -1.150
H -2.162 -2.961 1.146
H -0.178 0.267 -2.075
H 1.799 1.182 0.025
C 0.775 1.023 -0.337
H 2.181 -1.420 -1.216
N -0.883 -2.457 -1.030
H 1.790 4.389 -0.507
H 2.449 3.210 0.632
O -0.946 -2.464 2.582
C 0.017 0.107 0.653
H -1.375 -3.317 -1.241
H 1.439 -1.493 1.010
H 0.896 -3.244 -1.897
H 0.261 0.377 1.683
C -0.373 -2.444 0.341
O -2.132 1.140 1.431
H -3.060 1.275 1.225
N -1.474 -2.225 1.270
H 1.661 4.664 1.235
H 1.538 0.588 -2.334
H -0.516 3.925 0.312
C 0.812 0.208 -1.618
B -1.554 0.340 0.477

NC(=O)[C@@H]1CCC[C@@H]([N+](=O)[O-])O1, C6H10N2O4:

Rotational constants (GHz): 1.526, 0.705, 0.540

22
C6H10N2O4
C 1.772 -0.470 -0.745
H 2.449 -1.187 -1.204
O -0.297 0.886 0.286
C 0.684 -0.065 -1.732
C 1.142 -1.056 0.527
N -1.227 0.575 2.691
C -0.259 -0.478 0.727
H 2.363 0.412 -0.494
C -0.693 -0.552 2.179
H 1.089 0.311 -2.668
H -1.000 -1.048 0.163
H -1.357 1.382 2.112
C -0.149 1.033 -1.076
H 0.050 -0.921 -1.969
H 0.256 2.023 -1.268
O -1.523 1.515 -2.892
H -1.573 0.553 3.632
N -1.516 1.058 -1.760
H 1.055 -2.139 0.461
O -2.471 0.595 -1.166
H 1.758 -0.839 1.398
O -0.553 -1.589 2.798

COC(=O)n1nc([N+](=O)[O-])c(S)c1SC, C6H7N3O4S2:

Rotational constants (GHz): 0.619, 0.406, 0.255

22
C6H7N3O4S2
H 3.255 2.413 -0.535
C 0.726 -0.242 -0.789
H -3.962 1.649 1.565
C -1.059 1.076 0.396
S 2.233 -2.411 -1.767
N -0.397 -3.594 -0.072
O 0.440 -4.336 -0.578
C -0.148 -2.181 -0.244
S 1.625 1.046 -1.532
H -2.439 2.396 2.128
H -3.058 2.770 0.507
C 2.576 1.669 -0.125
O -0.477 2.123 0.430
H 3.150 0.863 0.325
H 2.785 -1.253 -2.166
N -0.448 -0.122 -0.052
O -2.308 0.849 0.748
H 1.908 2.131 0.594
C -2.982 2.005 1.273
C 0.941 -1.601 -0.934
O -1.384 -3.943 0.544
N -0.976 -1.308 0.282

CC(=O)CCCCCOC(C)=O, C9H16O3:

Rotational constants (GHz): 1.327, 0.458, 0.369

28
C9H16O3
H -1.851 0.234 -1.281
H -0.549 -2.686 0.897
C -1.336 2.683 -0.097
H -0.108 1.018 0.337
H -2.376 -1.116 1.409
C -2.073 0.264 -0.214
C -1.960 -1.132 0.398
H 0.605 3.490 0.285
H 0.063 -1.061 1.150
H 0.175 -0.737 -1.337
C 2.406 -1.294 -0.373
H 4.470 -1.172 0.111
H -0.551 3.776 1.573
O 2.142 -0.140 -0.138
C -1.164 1.284 0.449
C 3.776 -1.898 -0.297
H -0.344 -2.422 -1.542
H -3.105 0.606 -0.143
C -0.436 3.741 0.490
H 4.093 -2.191 -1.296
H -0.675 4.708 0.059
H -1.342 1.324 1.530
C 0.147 -1.720 -0.872
H 3.754 -2.794 0.319
O -2.142 2.941 -0.964
H -2.582 -1.822 -0.178
O 1.498 -2.206 -0.754
C -0.535 -1.678 0.480

C[C@@H](CC(=O)O[C@H]1CCCN[C@@H]1N(C)C)[C@H]1CCCN[C@@H]1C#N, C17H30N4O2:

Rotational constants (GHz): 0.531, 0.102, 0.094

53
C17H30N4O2
H -1.436 4.905 2.971
C -1.560 0.679 3.558
H -1.007 -3.082 -2.539
C -0.097 2.662 3.898
C 1.374 -2.431 -3.826
H -1.679 -0.394 3.705
C -0.288 1.190 4.223
H -3.902 2.005 1.243
C 0.583 -1.514 -4.659
H 1.885 -3.769 -1.468
H 4.341 -2.220 -2.402
H -1.642 -2.321 -1.096
H -0.346 1.048 5.302
H -3.077 5.226 2.431
C 2.434 -2.834 -1.614
H 2.946 -4.605 -3.694
C 0.239 -1.485 -1.730
H 2.138 -0.925 -2.531
C 3.459 -3.640 -3.748
C 0.502 -0.832 -0.377
H -0.295 -3.453 -0.965
C 3.741 -3.133 -2.341
C -0.725 -2.658 -1.576
H 0.812 -3.367 -3.749
H 0.573 0.632 3.853
H -4.427 3.652 1.561
H 0.855 3.019 4.288
H 4.382 -3.799 -4.304
C -1.578 0.976 2.071
N 2.614 -2.742 -4.531
O -1.637 0.285 -0.503
O -0.545 0.175 1.462
N -0.074 2.818 2.448
H -0.899 3.243 4.374
C 1.568 -1.855 -2.409
H 0.231 3.738 2.173
H -2.427 1.176 3.996
H -0.250 -0.734 -2.355
H 4.326 -3.868 -1.786
H 1.317 -0.106 -0.446
H 2.640 -2.429 -0.623
H -1.128 2.578 0.699
H -3.310 3.319 0.221
H -2.523 0.677 1.631
N -2.477 3.253 2.180
C -0.690 -0.074 0.152
H 0.800 -1.560 0.378
C -1.300 2.457 1.779
H -1.787 5.036 1.232
H 3.113 -1.879 -4.717
N -0.019 -0.757 -5.292
C -2.168 4.674 2.201
C -3.581 3.042 1.250